Bond strengths, calculated (gas phase, 298.15 K, from a machine-learned potential, ±2 kJ/mol)

**CC(=O)C(O)(C#N)Cc1ccc(C)cc1**

| bond | radicals formed | bond dissociation enthalpy (kJ/mol) |
| --- | --- | --- |
| C-H | CC(=O)C(O)(C#N)Cc1c[c]c(C)cc1 + [H] (hydrogen atom) | 471 |
| C-H | CC(=O)C(O)(C#N)Cc1[c]cc(C)cc1 + [H] (hydrogen atom) | 467 |
| O-H | CC(=O)C([O])(C#N)Cc1ccc(C)cc1 + [H] (hydrogen atom) | 448 |
| C-C | [CH2]C(O)(C#N)C(C)=O + Cc1cc[c]cc1 | 441 |
| C-C | CC(=O)C(O)(C#N)Cc1cc[c]cc1 + [CH3] (methyl radical) | 434 |
| C-C | CC(=O)[C](O)Cc1ccc(C)cc1 + [C]#N | 402 |
| C-H | [CH2]C(=O)C(O)(C#N)Cc1ccc(C)cc1 + [H] (hydrogen atom) | 402 |
| C-H | CC(=O)C(O)(C#N)[CH]c1ccc(C)cc1 + [H] (hydrogen atom) | 378 |
| C-C | [CH3] (methyl radical) + Cc1ccc(CC(O)([C]=O)C#N)cc1 | 376 |
| C-H | [CH2]c1ccc(CC(O)(C#N)C(C)=O)cc1 + [H] (hydrogen atom) | 375 |
| C-O | CC(=O)[C](C#N)Cc1ccc(C)cc1 + [OH] (hydroxyl radical) | 338 |
| C-C | C[C]=O (acetyl radical) + Cc1ccc(C[C](O)C#N)cc1 | 297 |
| C-C | CC(=O)[C](O)C#N + [CH2]c1ccc(C)cc1 | 237 |

**CS(=O)(=O)c1cc(O)cc(C2CC2)c1**

| bond | radicals formed | bond dissociation enthalpy (kJ/mol) |
| --- | --- | --- |
| C-H | CS(=O)(=O)c1[c]c(O)cc(C2CC2)c1 + [H] (hydrogen atom) | 484 |
| C-H | CS(=O)(=O)c1[c]c(C2CC2)cc(O)c1 + [H] (hydrogen atom) | 480 |
| C-H | CS(=O)(=O)c1cc(O)[c]c(C2CC2)c1 + [H] (hydrogen atom) | 476 |
| C-C | CS(=O)(=O)c1c[c]cc(O)c1 + [CH]1CC1 | 476 |
| C-O | CS(=O)(=O)c1c[c]cc(C2CC2)c1 + [OH] (hydroxyl radical) | 468 |
| C-H | CS(=O)(=O)c1cc(O)cc(C2[CH]C2)c1 + [H] (hydrogen atom) | 454 |
| C-H | [CH2]S(=O)(=O)c1cc(O)cc(C2CC2)c1 + [H] (hydrogen atom) | 436 |
| C-H | CS(=O)(=O)c1cc(O)cc([C]2CC2)c1 + [H] (hydrogen atom) | 411 |
| O-H | CS(=O)(=O)c1cc([O])cc(C2CC2)c1 + [H] (hydrogen atom) | 376 |
| C-S | C[S](=O)=O + Oc1c[c]cc(C2CC2)c1 | 350 |
| C-S | [CH3] (methyl radical) + O=[S](=O)c1cc(O)cc(C2CC2)c1 | 300 |

**NCc1nc(C(N)=O)cs1**

| bond | radicals formed | bond dissociation enthalpy (kJ/mol) |
| --- | --- | --- |
| C-H | NCc1nc(C(N)=O)[c]s1 + [H] (hydrogen atom) | 503 |
| N-H | [NH]C(=O)c1csc(CN)n1 + [H] (hydrogen atom) | 488 |
| C-C | NCc1n[c]cs1 + N[C]=O | 447 |
| C-N | NCc1nc([C]=O)cs1 + [NH2] (amino radical) | 436 |
| N-H | [NH]Cc1nc(C(N)=O)cs1 + [H] (hydrogen atom) | 421 |
| C-C | [CH2]N + NC(=O)c1cs[c]n1 | 410 |
| C-H | N[CH]c1nc(C(N)=O)cs1 + [H] (hydrogen atom) | 325 |
| C-N | [NH2] (amino radical) + [CH2]c1nc(C(N)=O)cs1 | 307 |

**CC(C)c1ccc2cccc(C(C)C)c2c1**

| bond | radicals formed | bond dissociation enthalpy (kJ/mol) |
| --- | --- | --- |
| C-H | CC(C)c1ccc2[c]ccc(C(C)C)c2c1 + [H] (hydrogen atom) | 473 |
| C-H | CC(C)c1c[c]c2cccc(C(C)C)c2c1 + [H] (hydrogen atom) | 471 |
| C-H | CC(C)c1ccc2c[c]cc(C(C)C)c2c1 + [H] (hydrogen atom) | 471 |
| C-H | CC(C)c1[c]cc2cccc(C(C)C)c2c1 + [H] (hydrogen atom) | 469 |
| C-H | CC(C)c1ccc2cc[c]c(C(C)C)c2c1 + [H] (hydrogen atom) | 466 |
| C-H | CC(C)c1[c]c2c(C(C)C)cccc2cc1 + [H] (hydrogen atom) | 463 |
| C-H | [CH2]C(C)c1cccc2ccc(C(C)C)cc12 + [H] (hydrogen atom) | 426 |
| C-H | [CH2]C(C)c1ccc2cccc(C(C)C)c2c1 + [H] (hydrogen atom) | 425 |
| C-C | C[CH]C (isopropyl radical) + CC(C)c1cccc2cc[c]cc12 | 423 |
| C-C | CC(C)c1ccc2ccc[c]c2c1 + C[CH]C (isopropyl radical) | 417 |
| C-H | C[C](C)c1cccc2ccc(C(C)C)cc12 + [H] (hydrogen atom) | 373 |
| C-H | C[C](C)c1ccc2cccc(C(C)C)c2c1 + [H] (hydrogen atom) | 360 |
| C-C | [CH3] (methyl radical) + C[CH]c1ccc2cccc(C(C)C)c2c1 | 316 |
| C-C | C[CH]c1cccc2ccc(C(C)C)cc12 + [CH3] (methyl radical) | 314 |

**O=CC=CCF**

| bond | radicals formed | bond dissociation enthalpy (kJ/mol) |
| --- | --- | --- |
| C-H | O=CC=[C]CF + [H] (hydrogen atom) | 464 |
| C-H | O=C[C]=CCF + [H] (hydrogen atom) | 464 |
| C-C | [CH]=CC=O + [CH2]F | 432 |
| C-C | [CH]=O (formyl radical) + [CH]=CCF | 408 |
| C-F | [CH2]C=CC=O + [F] (fluorine atom) | 394 |
| C-H | O=[C]C=CCF + [H] (hydrogen atom) | 378 |
| C-H | O=CC=C[CH]F + [H] (hydrogen atom) | 341 |